Geometry, calculated (isolated molecules, Å, at the energy minimum):

FC(F)(F)c1ccc(-c2ccc(CCl)o2)cc1, C12H8ClF3O

Rotational constants (GHz): 1.164, 0.149, 0.137

25
FC(F)(F)c1ccc(-c2ccc(CCl)o2)cc1 C12H8ClF3O
C 1.74 2.62 0.91
H -0.82 -2.67 -2.50
C 1.92 3.47 2.11
Cl 0.51 4.54 2.38
C 2.29 2.66 -0.33
C 0.85 0.95 -0.19
C -1.71 -1.67 0.60
H 1.91 1.29 -2.07
H -2.38 -1.93 1.41
F -2.79 -4.00 -1.92
F -3.73 -3.48 -0.05
C 1.71 1.57 -1.05
H 2.02 2.87 3.01
C -0.02 -0.21 -0.31
F -1.97 -4.71 -0.07
C -2.55 -3.65 -0.66
H 0.66 -0.72 -2.29
H -0.91 0.04 1.63
H 3.01 3.37 -0.69
O 0.87 1.59 1.01
C -0.01 -0.98 -1.48
C -0.83 -2.08 -1.60
C -1.69 -2.43 -0.56
C -0.88 -0.56 0.73
H 2.79 4.11 1.99

FC(F)(F)c1ccc(Cc2ccccc2)o1, C12H9F3O

Rotational constants (GHz): 1.792, 0.206, 0.204

25
FC(F)(F)c1ccc(Cc2ccccc2)o1 C12H9F3O
C 3.00 1.60 1.12
C 1.63 -0.03 -0.04
C -0.74 -0.21 -0.70
H -0.80 0.51 1.35
C 2.00 -0.98 0.91
O -1.70 -0.53 -1.62
H 0.85 0.27 -2.01
C -1.32 0.20 0.46
H 1.86 2.02 -0.65
C 0.67 -0.37 -1.14
C 2.14 1.27 0.08
C 2.86 -0.65 1.95
H 1.61 -1.99 0.82
C -4.11 -0.59 -1.82
F -5.20 -0.28 -1.12
C -2.73 0.14 0.25
H 3.38 2.61 1.20
F -4.13 0.12 -2.96
C -2.89 -0.31 -1.01
H 4.02 0.90 2.87
F -4.19 -1.88 -2.17
H 3.14 -1.41 2.67
H 0.83 -1.40 -1.47
C 3.35 0.64 2.06
H -3.52 0.38 0.94

FC(F)c1ccc(-c2ccccc2)o1, C11H8F2O

Rotational constants (GHz): 2.057, 0.324, 0.286

22
FC(F)c1ccc(-c2ccccc2)o1 C11H8F2O
H 2.37 -2.98 -1.52
C -0.42 0.25 -1.93
H 0.17 0.37 3.96
H -0.96 1.10 -2.29
H 0.00 -0.98 -3.78
H -1.16 2.42 -0.33
C -1.08 2.65 1.79
C -0.08 -0.02 -0.64
H -0.87 2.62 3.93
H -1.53 3.63 1.77
H 0.53 -0.86 1.85
O 0.60 -1.20 -0.57
C -0.71 2.08 3.01
C -0.88 1.97 0.61
C -0.29 0.70 0.61
C 0.08 0.13 1.83
F 1.54 -3.23 -3.32
C 1.39 -2.97 -2.00
C 0.08 -0.84 -2.71
C -0.13 0.82 3.02
C 0.68 -1.68 -1.84
F 0.67 -3.99 -1.47

FC(F)c1ccc(Br)o1, C5H3BrF2O

Rotational constants (GHz): 2.725, 0.517, 0.471

12
FC(F)c1ccc(Br)o1 C5H3BrF2O
F -2.00 1.20 1.39
H 2.64 -0.28 -1.06
Br 2.33 -2.13 1.61
C -1.82 0.59 0.19
O 0.08 -0.72 0.94
H -2.10 1.29 -0.60
C -0.42 0.16 0.02
C 1.36 -0.96 0.56
C 1.69 -0.27 -0.56
C 0.52 0.47 -0.91
H 0.39 1.13 -1.74
F -2.67 -0.47 0.16

FC(F)c1ccc(C(F)F)o1, C6H4F4O

Rotational constants (GHz): 2.815, 0.533, 0.489

15
FC(F)c1ccc(C(F)F)o1 C6H4F4O
F -1.98 1.54 2.28
F -1.36 2.79 0.60
H -0.58 -2.40 -0.67
C -0.63 0.57 0.68
C -0.42 -1.40 -0.33
F 1.67 -1.96 -2.20
H 1.91 0.01 -2.29
C -0.95 1.80 1.44
C 0.61 -0.59 -0.68
C -1.24 -0.63 0.56
H -2.14 -0.93 1.05
H -0.11 2.19 2.01
C 1.79 -0.78 -1.55
F 2.93 -0.83 -0.82
O 0.50 0.62 -0.07

2-difluoromethylfuran (FC(F)c1ccco1), C5H4F2O

Rotational constants (GHz): 4.850, 1.407, 1.351

12
FC(F)c1ccco1 C5H4F2O
C 1.15 1.31 0.55
C -0.29 -0.23 -0.15
C -1.39 -1.05 -0.70
F -0.93 -1.97 -1.58
F -2.03 -1.74 0.28
O 0.73 -0.89 0.46
C 1.60 0.07 0.88
H 2.48 -0.28 1.39
H -2.12 -0.42 -1.21
H 1.65 2.24 0.76
H -0.74 1.85 -0.55
C -0.09 1.11 -0.13